**Bonds broken and formed (computed, gas phase, 298.15 K, bond dissociation enthalpies in kJ/mol, machine-learned potential, ±2 kJ/mol)**

CC(C)(C)CNC(=O)CS(C)(=O)=O + CCl -> CC(=O)NCC(C)(C)C + CS(=O)(=O)CCl
Broken: C-C in CC(C)(C)CNC(=O)CS(C)(=O)=O 384.8, C-Cl in CCl 349.7
Formed: C-C in CC(=O)NCC(C)(C)C 368.4, C-Cl in CS(=O)(=O)CCl 344.8
ΔH = 734.5 - 713.2 = 21.3 kJ/mol

CC(C)(C)[SiH2]CS(C)(=O)=O + CCl -> C + CC(C)(C)[SiH2]CS(=O)(=O)CCl
Broken: H-C in CC(C)(C)[SiH2]CS(C)(=O)=O 437.5, C-Cl in CCl 349.7
Formed: H-C in C 438.0, C-Cl in CC(C)(C)[SiH2]CS(=O)(=O)CCl 346.3
ΔH = 787.2 - 784.3 = 2.9 kJ/mol

Nc1ccc(CS(N)(=O)=O)cc1 + Cl -> Nc1ccc(CS(N)(=O)=O)c(Cl)c1 + [H][H]
Broken: C-H in Nc1ccc(CS(N)(=O)=O)cc1 472.4, Cl-H in Cl 431.1
Formed: C-Cl in Nc1ccc(CS(N)(=O)=O)c(Cl)c1 407.5, H-H in [H][H] 435.4
ΔH = 903.5 - 842.9 = 60.6 kJ/mol